# Conformers, calculated (isolated molecules, atoms numbered as in the SMILES, hydrogens last, machine-learned potential, ±0.1 kcal/mol)

## C[S@@](=O)/C=C/CC(=O)O

conformer  shape                                                                      ΔE (kcal/mol)
1          C1-S2-C4-C5 -118°; C4-C5-C6-C7 -3°; C5-C6-C7-O8 0°; C6-C7-O9-H17 180°      0.00
2          C1-S2-C4-C5 -117°; C4-C5-C6-C7 -114°; C5-C6-C7-O8 112°; C6-C7-O9-H17 178°  0.34
3          C1-S2-C4-C5 -113°; C4-C5-C6-C7 -118°; C5-C6-C7-O8 4°; C6-C7-O9-H17 -179°   0.36
4          C1-S2-C4-C5 -120°; C4-C5-C6-C7 128°; C5-C6-C7-O8 4°; C6-C7-O9-H17 -179°    0.56
5          C1-S2-C4-C5 119°; C4-C5-C6-C7 124°; C5-C6-C7-O8 3°; C6-C7-O9-H17 -179°     1.23

## C[S@@](=O)/C=C/CF

conformer  shape                                 ΔE (kcal/mol)
1          C1-S2-C4-C5 -118°; C4-C5-C6-F7 -1°    0.00
2          C1-S2-C4-C5 -118°; C4-C5-C6-F7 -124°  1.57
3          C1-S2-C4-C5 -119°; C4-C5-C6-F7 124°   1.64
4          C1-S2-C4-C5 123°; C4-C5-C6-F7 2°      2.44
5          C1-S2-C4-C5 116°; C4-C5-C6-F7 -131°   3.34

## C[S@@](=O)/C=C/N

conformer  shape                                  ΔE (kcal/mol)
1          C1-S2-C4-C5 -115°; C4-C5-N6-H12 156°   0.00
2          C1-S2-C4-C5 -118°; C4-C5-N6-H12 -158°  0.09
3          C1-S2-C4-C5 129°; C4-C5-N6-H12 -18°    0.19
4          C1-S2-C4-C5 132°; C4-C5-N6-H12 15°     0.47

## C[S@@](=O)/C=C\N

conformer  shape                                                                ΔE (kcal/mol)
1          C1-S2-C4-C5 -87°; C4-C5-N6-H12 -21°; hydrogen bond N6-H···O3 1.94 Å  0.00
2          C1-S2-C4-C5 122°; C4-C5-N6-H12 155°                                  3.74

## C[S@@](=O)/C=C/OC(F)(F)F

conformer  shape                                                  ΔE (kcal/mol)
1          C1-S2-C4-C5 -117°; C4-C5-O6-C7 179°; C5-O6-C7-F8 180°  0.00
2          C1-S2-C4-C5 -117°; C4-C5-O6-C7 -1°; C5-O6-C7-F8 -179°  0.67
3          C1-S2-C4-C5 127°; C4-C5-O6-C7 179°; C5-O6-C7-F8 179°   1.43
4          C1-S2-C4-C5 127°; C4-C5-O6-C7 1°; C5-O6-C7-F8 180°     2.18